Enthalpies of isomers (computed, gas phase, 298.15 K):

C7H13NO (±0.8 kJ/mol):

isomer	relative enthalpy (kJ/mol)
CC(C)[C@H]1C(=O)N[C@H]1C	7
CC(C)[C@H]1C(=O)N[C@@H]1C	0

C14H18N2O2 (±1.2 kJ/mol):

isomer	relative enthalpy (kJ/mol)
CC(=O)c1nccc(OC[C@H]2CC[C@@H]3CC[C@H]32)n1	85
CC(=O)c1nccc(OC[C@H]2CC[C@H]3CC[C@H]32)n1	0
CC(=O)c1nccc(OC[C@H]2CC[C@@H]3CC[C@@H]32)n1	0

C6H10BrN (±1.5 kJ/mol):

isomer	relative enthalpy (kJ/mol)
C#C[C@H](Br)CN(C)C	79
CN(C)C1=C[C@H](Br)C1	0

C7H9NO2 (±1.9 kJ/mol):

isomer	relative enthalpy (kJ/mol)
CC#C[C@H]1N[C@@H]1CC(=O)O	125
C#C[C@H]1C[C@H](CN)C(=O)O1	81
N#CC/C=C/C(=O)CCO	19
NCC(=O)Cc1ccco1	8
CC(C)C(=O)CC(=O)C#N	0